Geometry (calculated, gas phase, Å, at the energy minimum)

CS(=O)(=O)CCc1cccc(N)c1, C9H13NO2S:

Rotational constants (GHz): 1.313, 0.452, 0.411

26
CS(=O)(=O)CCc1cccc(N)c1
H -0.626 1.436 -0.102
H -1.457 -1.465 -0.223
H 1.418 0.799 2.142
H -1.574 -1.132 -3.799
C 0.544 -1.125 1.561
C 0.568 0.162 2.383
H -1.585 2.724 0.688
H -0.349 -1.688 1.827
C 1.740 -0.392 -0.527
O -0.874 2.097 3.331
H 0.192 2.725 0.849
H 0.599 -0.054 3.452
C -0.554 -0.829 -2.068
C 0.605 -0.321 -2.658
C -0.694 2.104 0.752
C 0.583 -0.886 0.075
H 2.633 -0.229 0.063
N -1.719 -0.987 -2.815
H 2.638 0.270 -2.359
O -2.023 0.291 2.066
S -0.899 1.168 2.237
H 1.410 -1.717 1.859
C -0.551 -1.107 -0.698
C 1.742 -0.112 -1.888
H -2.379 -1.642 -2.432
H 0.612 -0.090 -3.715

CC(=O)N[C@@H]1CCN(S(C)(=O)=O)C(=O)C1, C8H14N2O4S:

Rotational constants (GHz): 1.028, 0.328, 0.310

29
CC(=O)N[C@@H]1CCN(S(C)(=O)=O)C(=O)C1
H 2.784 0.240 -4.080
C 0.242 1.374 -0.245
H 0.650 2.319 -0.589
O -2.437 0.656 2.725
H -4.487 0.016 1.247
H -0.414 1.968 1.688
H 2.021 -0.837 1.703
H -0.024 -0.180 2.810
O 1.921 -1.794 -0.909
H -1.350 -1.274 0.500
H 3.305 0.930 -2.518
C -2.451 -0.156 1.817
S 1.041 0.352 -2.595
C -0.003 -0.147 1.721
N -1.298 -0.600 1.243
H 0.868 -2.110 1.355
C 1.365 -0.908 -0.294
H -4.057 -1.536 1.958
C 0.306 1.272 1.263
O 0.285 -0.733 -3.117
N 1.007 0.287 -0.902
C 2.737 0.139 -2.998
H -0.794 1.322 -0.578
O 0.671 1.697 -2.899
H -3.599 -1.187 0.285
C -3.724 -0.756 1.276
H 1.299 1.547 1.625
H 3.051 -0.847 -2.677
C 1.085 -1.056 1.187

CC(C)(C)[C@@H](Br)CCN, C7H16BrN:

Rotational constants (GHz): 1.102, 0.977, 0.626

25
CC(C)(C)[C@@H](Br)CCN
C 0.724 -1.185 0.426
H 0.122 1.914 -2.186
Br -1.880 -0.916 1.490
H 1.485 -0.846 -0.282
H 1.231 0.663 -1.646
H -1.586 2.288 0.259
H 2.061 -2.357 1.620
H -0.452 -1.157 -2.072
H 2.955 -0.143 1.675
H -0.005 0.660 1.236
H -2.095 -1.037 -1.430
H 2.423 -0.423 3.182
H 0.292 -2.098 0.017
H 0.832 2.011 -0.573
C 0.430 1.326 -1.322
C -0.343 -0.108 0.542
N 2.121 -0.299 2.226
C 1.411 -1.486 1.750
C -1.248 -0.463 -1.805
C -0.780 0.558 -0.772
H -2.101 2.130 -1.424
H 0.660 -1.750 2.494
H -2.806 1.091 -0.181
C -1.889 1.575 -0.510
H -1.562 0.052 -2.714

N#Cc1ccc(-c2ncccc2C(N)=O)cc1, C13H9N3O:

Rotational constants (GHz): 0.985, 0.289, 0.238

26
N#Cc1ccc(-c2ncccc2C(N)=O)cc1
H 2.560 -2.210 -0.343
C -1.036 -0.420 -0.124
C -3.241 -0.949 -0.480
H -3.858 -2.988 -0.183
N 3.417 4.770 0.425
H -0.820 1.718 -1.712
H -4.225 -0.591 -0.754
N -2.279 -0.031 -0.445
C 0.874 0.712 1.041
C -0.050 0.682 -0.006
H 2.473 1.797 1.977
C -3.035 -2.289 -0.172
C 0.666 -2.298 0.370
H 1.448 -1.193 -1.187
O 0.885 -3.081 1.275
H 0.799 3.596 -1.532
C 0.814 2.785 -0.819
H 0.883 -0.080 1.777
C -0.716 -1.762 0.125
C 1.742 2.801 0.225
C -1.748 -2.697 0.131
C 2.668 3.891 0.339
N 1.613 -1.932 -0.529
H -1.518 -3.727 0.364
C -0.081 1.733 -0.924
C 1.766 1.766 1.161

C=C(C)CC(=O)C(=O)CS, C7H10O2S:

Rotational constants (GHz): 1.476, 0.809, 0.750

20
C=C(C)CC(=O)C(=O)CS
C 0.963 1.668 1.303
H -0.625 -0.485 3.049
H 2.111 -0.516 0.500
H -1.557 -0.319 1.574
S -1.929 0.643 -2.160
H -2.414 -0.340 -1.393
C 0.288 -1.095 -0.432
H 1.868 1.828 0.733
H -0.112 0.235 -3.637
C 1.091 -0.754 0.793
C 0.588 -0.282 -1.704
H 1.074 -1.615 1.459
O 1.644 0.293 -1.823
H -1.255 1.103 2.582
H -0.786 -1.295 -3.016
C 0.443 0.449 1.446
C -0.820 0.180 2.206
O -0.577 -1.944 -0.473
C -0.485 -0.284 -2.759
H 0.489 2.531 1.750